## Conformers of CN(C)[C@]1(C(N)=O)CCNC1 (computed, gas phase, atoms numbered as in the SMILES, hydrogens last, ±0.004 eV)

conformer: shape | energy above the lowest (eV)
- 1: C1-N2-C4-C5 -68°; N2-C4-C5-N6 -35°; C4-C5-N6-H18 -178° | 0.000
- 2: C1-N2-C4-C5 72°; N2-C4-C5-N6 31°; C4-C5-N6-H18 179° | 0.007
- 3: C1-N2-C4-C5 -65°; N2-C4-C5-N6 174°; C4-C5-N6-H18 -175°; hydrogen bond N6-H···N10 2.07 Å | 0.036
- 4: C1-N2-C4-C5 172°; N2-C4-C5-N6 162°; C4-C5-N6-H18 168°; hydrogen bond N6-H···N10 2.18 Å | 0.182